## Effects of one substituent, computed (isolated molecules, 298.15 K, machine-learned potential, ±0.6 kcal/mol)

### Bond dissociation enthalpy

substituent     molecule                  product                           bond dissociation enthalpy (kcal/mol)
methoxy         COC(O)CC(C)(C)C           CO[CH]O + [CH2]C(C)(C)C           87.8
methyl          CC(O)CC(C)(C)C            C[CH]O + [CH2]C(C)(C)C            84.5
bromo           CC(C)(C)CC(O)Br           [CH2]C(C)(C)C + O[CH]Br           87.6
propargyl       C#CCC(O)CC(C)(C)C         C#CC[CH]O + [CH2]C(C)(C)C         86.5
hydroxy         CC(C)(C)CC(O)O            [CH2]C(C)(C)C + O[CH]O            89.9
cyano           CC(C)(C)CC(O)C#N          [CH2]C(C)(C)C + N#C[CH]O          77.2
fluoromethyl    CC(C)(C)CC(O)CF           [CH2]C(C)(C)C + O[CH]CF           85.8
methylsulfonyl  CC(C)(C)CC(O)S(C)(=O)=O   [CH2]C(C)(C)C + CS(=O)(=O)[CH]O   85.6
aminomethyl     CC(C)(C)CC(O)CN           [CH2]C(C)(C)C + NC[CH]O           84.6
2-oxopropyl     CC(=O)CC(O)CC(C)(C)C      CC(=O)C[CH]O + [CH2]C(C)(C)C      85.1
carboxy         CC(C)(C)CC(O)C(=O)O       [CH2]C(C)(C)C + O=C(O)[CH]O       74.3
trimethylsilyl  CC(C)(C)CC(O)[Si](C)(C)C  [CH2]C(C)(C)C + C[Si](C)(C)[CH]O  79.4
allyl           C=CCC(O)CC(C)(C)C         C=CC[CH]O + [CH2]C(C)(C)C         85.4
4-methylphenyl  Cc1ccc(C(O)CC(C)(C)C)cc1  Cc1ccc([CH]O)cc1 + [CH2]C(C)(C)C  74.0
H               CC(C)(C)CCO               [CH2]C(C)(C)C + [CH2]O            85.4
carboxymethyl   CC(C)(C)CC(O)CC(=O)O      [CH2]C(C)(C)C + O=C(O)C[CH]O      85.6
ethyl           CCC(O)CC(C)(C)C           CC[CH]O + [CH2]C(C)(C)C           85.1

substituent     molecule              product                    bond dissociation enthalpy (kcal/mol)
2-thienyl       CCC(Cc1cccs1)(OC)OC   CC[C](Cc1cccs1)OC + C[O]   90.5
oxiranyl        CCC(CC1CO1)(OC)OC     CC[C](CC1CO1)OC + C[O]     90.1
2-hydroxyethyl  CCC(CCCO)(OC)OC       CC[C](CCCO)OC + C[O]       90.1
acetyl          CCC(CC(C)=O)(OC)OC    CC[C](CC(C)=O)OC + C[O]    88.6
2-oxopropyl     CCC(CCC(C)=O)(OC)OC   CC[C](CCC(C)=O)OC + C[O]   89.7
H               CCC(C)(OC)OC          CC[C](C)OC + C[O]          90.0
dihydroxyboryl  CCC(CB(O)O)(OC)OC     CC[C](CB(O)O)OC + C[O]     89.9
phenyl          CCC(Cc1ccccc1)(OC)OC  CC[C](Cc1ccccc1)OC + C[O]  90.0

### Proton affinity

substituent      molecule                        product                             proton affinity (kcal/mol)
dimethylamino    CN(C)c1ccc2nc(CO)[nH]c2c1       CN(C)c1ccc2[nH+]c(CO)[nH]c2c1       237.6
hydroxy          OCc1nc2ccc(O)cc2[nH]1           OCc1[nH]c2cc(O)ccc2[nH+]1           232.1
H                OCc1nc2ccccc2[nH]1              OCc1[nH]c2ccccc2[nH+]1              231.3
methylthio       CSc1ccc2nc(CO)[nH]c2c1          CSc1ccc2[nH+]c(CO)[nH]c2c1          232.6
cyclopropyl      OCc1nc2ccc(C3CC3)cc2[nH]1       OCc1[nH]c2cc(C3CC3)ccc2[nH+]1       233.9
methylsulfonyl   CS(=O)(=O)c1ccc2nc(CO)[nH]c2c1  CS(=O)(=O)c1ccc2[nH+]c(CO)[nH]c2c1  223.6
tert-butyl       CC(C)(C)c1ccc2nc(CO)[nH]c2c1    CC(C)(C)c1ccc2[nH+]c(CO)[nH]c2c1    234.2
formyl           O=Cc1ccc2nc(CO)[nH]c2c1         O=Cc1ccc2[nH+]c(CO)[nH]c2c1         225.5
ethynyl          C#Cc1ccc2nc(CO)[nH]c2c1         C#Cc1ccc2[nH+]c(CO)[nH]c2c1         229.2
aminomethyl      NCc1ccc2nc(CO)[nH]c2c1          NCc1ccc2[nH+]c(CO)[nH]c2c1          234.9
methoxycarbonyl  COC(=O)c1ccc2nc(CO)[nH]c2c1     COC(=O)c1ccc2[nH+]c(CO)[nH]c2c1     228.8
trifluoromethyl  OCc1nc2ccc(C(F)(F)F)cc2[nH]1    OCc1[nH]c2cc(C(F)(F)F)ccc2[nH+]1    224.3
benzyl           OCc1nc2ccc(Cc3ccccc3)cc2[nH]1   OCc1[nH]c2cc(Cc3ccccc3)ccc2[nH+]1   234.3
ethyl            CCc1ccc2nc(CO)[nH]c2c1          CCc1ccc2[nH+]c(CO)[nH]c2c1          233.4
bromo            OCc1nc2ccc(Br)cc2[nH]1          OCc1[nH]c2cc(Br)ccc2[nH+]1          227.6
carboxy          O=C(O)c1ccc2nc(CO)[nH]c2c1      O=C(O)c1ccc2[nH+]c(CO)[nH]c2c1      227.0
cyano            N#Cc1ccc2nc(CO)[nH]c2c1         N#Cc1ccc2[nH+]c(CO)[nH]c2c1         221.4
mercapto         OCc1nc2ccc(S)cc2[nH]1           OCc1[nH]c2cc(S)ccc2[nH+]1           230.3
carbamoyl        NC(=O)c1ccc2nc(CO)[nH]c2c1      NC(=O)c1ccc2[nH+]c(CO)[nH]c2c1      228.3
hydroxymethyl    OCc1ccc2nc(CO)[nH]c2c1          OCc1ccc2[nH+]c(CO)[nH]c2c1          233.6